Loss of water from the hydroperoxide by substituent (computed, gas phase, 298.15 K, machine-learned potential, ±1.8 kJ/mol)

substituent: molecule | product | reaction enthalpy (kJ/mol)
dimethylamino: CN(C)COO | CN(C)C=O + O | -310.4
2-hydroxyethyl: OCCCOO | O=CCCO + O | -244.8
mercapto: OOCS | O=CS + O | -262.7
2-thienyl: OOCc1cccs1 | O=Cc1cccs1 + O | -258.2
allyl: C=CCCOO | C=CCC=O + O | -241.4
propargyl: C#CCCOO | C#CCC=O + O | -238.4
oxiranyl: OOCC1CO1 | O=CC1CO1 + O | -234.9
difluoromethyl: OOCC(F)F | O=CC(F)F + O | -220.5
4-fluorophenyl: OOCc1ccc(F)cc1 | O=Cc1ccc(F)cc1 + O | -257.2
ethynyl: C#CCOO | C#CC=O + O | -234.5
cyclopropyl: OOCC1CC1 | O=CC1CC1 + O | -255.3
methylsulfinyl: CS(=O)COO | CS(=O)C=O + O | -218.9
methylthio: CSCOO | CSC=O + O | -271.5
4-methoxyphenyl: COc1ccc(COO)cc1 | COc1ccc(C=O)cc1 + O | -261.0
fluoromethyl: OOCCF | O=CCF + O | -234.3
benzyl: OOCCc1ccccc1 | O=CCc1ccccc1 + O | -242.7
carboxy: O=C(O)COO | O=CC(=O)O + O | -215.9
trifluoromethoxy: OOCOC(F)(F)F | O=COC(F)(F)F + O | -271.6
2-furyl: OOCc1ccco1 | O=Cc1ccco1 + O | -251.7
4-cyanophenyl: N#Cc1ccc(COO)cc1 | N#Cc1ccc(C=O)cc1 + O | -252.2
2-oxopropyl: CC(=O)CCOO | CC(=O)CC=O + O | -232.9
bromo: OOCBr | O=CBr + O | -254.8
methyl: CCOO | CC=O + O | -246.6
cyano: N#CCOO | N#CC=O + O | -216.8
4-methylphenyl: Cc1ccc(COO)cc1 | Cc1ccc(C=O)cc1 + O | -257.9
dimethylphosphino: CP(C)COO | CP(C)C=O + O | -237.9
methoxycarbonyl: COC(=O)COO | COC(=O)C=O + O | -211.5
methylsulfonyl: CS(=O)(=O)COO | CS(=O)(=O)C=O + O | -210.3
chloro: OOCCl | O=CCl + O | -258.8
4-aminophenyl: Nc1ccc(COO)cc1 | Nc1ccc(C=O)cc1 + O | -262.6
formyl: O=CCOO | O=CC=O + O | -222.3
trifluoromethyl: OOCC(F)(F)F | O=CC(F)(F)F + O | -212.4
methoxy: COCOO | COC=O + O | -306.3
aminomethyl: NCCOO | NCC=O + O | -239.7
phenyl: OOCc1ccccc1 | O=Cc1ccccc1 + O | -256.3
4-(trifluoromethyl)phenyl: OOCc1ccc(C(F)(F)F)cc1 | O=Cc1ccc(C(F)(F)F)cc1 + O | -252.8
trimethylsilyl: C[Si](C)(C)COO | C[Si](C)(C)C=O + O | -215.4
dihydroxyboryl: OOCB(O)O | O=CB(O)O + O | -233.1
acetamido: CC(=O)NCOO | CC(=O)NC=O + O | -278.0
hydroxymethyl: OCCOO | O=CCO + O | -245.1